Relaxed molecules: calculated positions (Å); atoms in no particular order

18
C5H11NO
O -2.690 -1.099 -1.543
H -0.595 1.039 1.977
C 0.008 1.315 1.112
H 1.290 -0.324 -1.652
H 2.054 0.922 -0.654
C -1.066 -0.455 -0.203
H 0.956 1.717 1.473
H 1.200 -1.847 0.390
C 0.265 0.106 0.207
C 1.003 -0.972 1.007
H 0.590 1.288 -1.580
H -0.514 2.102 0.568
H -2.823 -1.111 -2.493
H 1.957 -0.581 1.364
H -1.750 -0.792 0.576
N -1.404 -0.542 -1.425
C 1.099 0.523 -0.996
H 0.421 -1.287 1.874

SMILES: CC(C)(C)/C=N/O


25
C11H11FOS
C 2.179 1.772 1.311
C -2.971 -1.856 -1.369
C 0.622 1.825 -0.517
H -1.526 -2.938 1.819
C 1.515 3.852 0.366
C 0.695 3.209 -0.546
H -3.369 -1.428 -0.461
H 0.137 3.791 -1.265
H 2.042 -0.856 1.114
H -1.375 -4.363 -0.071
H -0.454 -0.726 -0.673
H 2.758 1.213 2.034
C -1.373 -3.268 -0.071
C 2.266 3.158 1.294
H 0.001 1.318 -1.241
H -1.607 -3.203 -2.239
C 0.357 -1.145 -0.090
C 1.353 1.082 0.418
H 2.899 3.696 1.984
F 1.591 5.192 0.336
C 1.282 -0.379 0.504
H -3.386 -1.537 -2.313
C -2.004 -2.771 -1.329
S 0.419 -2.890 -0.033
O -2.053 -2.749 1.039

SMILES: C=C[C@H](O)S/C=C/c1ccc(F)cc1


23
C9H11ClO2
H -4.325 -1.451 -2.643
C -3.806 -1.526 -0.584
C -4.777 -1.220 -1.679
H -1.901 -1.644 0.986
H 4.315 0.748 1.570
H 2.422 -0.019 1.800
O -3.974 -2.287 0.326
Cl 4.899 3.021 1.688
C 0.536 -0.422 1.023
H -5.677 -1.806 -1.536
H 1.455 1.370 -0.808
O -2.663 -0.798 -0.757
H 0.335 -1.091 1.851
H -5.013 -0.159 -1.671
C 2.171 1.122 -0.035
H 5.422 1.231 0.279
C -1.671 -0.960 0.183
C 3.377 1.709 -0.120
H -0.409 0.371 -0.799
C -0.526 -0.284 0.051
H 3.561 2.401 -0.931
C 1.738 0.194 0.990
C 4.514 1.497 0.812

SMILES: CC(=O)O/C=C/C=C\C=C/CCl


21
C6H9BO5
H 2.174 -4.351 -2.414
H 3.215 -3.022 -1.904
O -0.541 1.154 0.934
C 0.456 -2.665 -0.289
H -2.127 2.204 0.094
C -0.847 -0.038 0.420
H -0.666 5.523 0.971
O -0.320 -0.970 1.220
C -1.043 2.283 0.186
H -1.522 -2.433 0.387
C 2.202 -3.284 -2.203
C -0.504 -2.317 0.751
O -0.966 4.787 0.433
H 0.278 2.622 2.369
C 1.250 -2.949 -1.150
H 1.963 -2.748 -3.119
H -0.358 -2.931 1.635
O 0.095 3.531 2.119
O -1.489 -0.235 -0.574
H -0.640 2.253 -0.827
B -0.610 3.589 0.961

SMILES: CC#CCOC(=O)OCB(O)O